Calculated conformers (isolated molecules, atoms numbered as in the SMILES, hydrogens last, ±0.4 kJ/mol)

COC(=O)CC(=O)NCO

conformer  shape                                                                                                                                                      relative energy (kJ/mol)
1          C1-O2-C3-O4 1°; O2-C3-C5-C6 -150°; C3-C5-C6-O7 152°; C5-C6-N8-C9 179°; C6-N8-C9-O10 -64°; hydrogen bond N8-H···O4 1.98 Å; hydrogen bond O10-H···O7 2.28 Å  0.00
2          C1-O2-C3-O4 1°; O2-C3-C5-C6 -141°; C3-C5-C6-O7 146°; C5-C6-N8-C9 177°; C6-N8-C9-O10 -63°; hydrogen bond N8-H···O4 2.00 Å; hydrogen bond O10-H···O7 2.29 Å  0.02
3          C1-O2-C3-O4 1°; O2-C3-C5-C6 -147°; C3-C5-C6-O7 162°; C5-C6-N8-C9 -176°; C6-N8-C9-O10 64°; hydrogen bond N8-H···O4 2.00 Å; hydrogen bond O10-H···O7 2.27 Å  0.52
4          C1-O2-C3-O4 0°; O2-C3-C5-C6 -133°; C3-C5-C6-O7 94°; C5-C6-N8-C9 18°; C6-N8-C9-O10 89°; hydrogen bond O10-H···O4 1.93 Å                                     10.65
5          C1-O2-C3-O4 3°; O2-C3-C5-C6 61°; C3-C5-C6-O7 40°; C5-C6-N8-C9 -173°; C6-N8-C9-O10 64°                                                                      14.82

N#C[C@@H]1CCCC[C@H]1C(=O)O

conformer  shape                                                                             relative energy (kJ/mol)
1          C7-C8-C9-O10 131°; C8-C9-O11-H22 -178°; C2 on C3 axial; C9 on C8 axial            0.00
2          C7-C8-C9-O10 87°; C8-C9-O11-H22 178°; C2 on C3 equatorial; C9 on C8 equatorial    1.05
3          C7-C8-C9-O10 -14°; C8-C9-O11-H22 177°; C2 on C3 axial; C9 on C8 axial             2.69
4          C7-C8-C9-O10 -90°; C8-C9-O11-H22 -179°; C2 on C3 equatorial; C9 on C8 equatorial  4.51
5          C7-C8-C9-O10 14°; C8-C9-O11-H22 -8°; C2 on C3 equatorial; C9 on C8 equatorial     20.80

C[Si](C)(C)[C@@H]1OCSc2ccccc21

conformer  shape               relative energy (kJ/mol)
1          C1-Si2-C5-O6 -49°   0.00
2          C1-Si2-C5-O6 -151°  10.10

C#C[C@@H](Cl)C[S@@](C)=O

conformer  shape                                relative energy (kJ/mol)
1          C2-C3-C5-S6 171°; C3-C5-S6-C7 -168°  0.00
2          C2-C3-C5-S6 87°; C3-C5-S6-C7 -73°    4.71
3          C2-C3-C5-S6 172°; C3-C5-S6-C7 105°   8.74
4          C2-C3-C5-S6 52°; C3-C5-S6-C7 58°     9.13
5          C2-C3-C5-S6 68°; C3-C5-S6-C7 169°    12.25